Heats of reaction, computed (isolated molecules, 298.15 K, from a machine-learned potential, ±0.03 eV):

reaction,type,reaction enthalpy (eV)
CC(=O)Oc1cncc(S(C)(=O)=O)c1 + ClCl ⇌ CS(=O)(=O)c1cncc(OC(=O)CCl)c1 + Cl,chlorination of a saturated carbon,-0.953
CC(=O)Oc1cncc(S(C)(=O)=O)c1 + C ⇌ CC + CS(=O)(=O)c1cncc(OC=O)c1,exchange of groups with methane,0.471
CC(=O)Oc1cncc(S(C)(=O)=O)c1 + O[N+](=O)[O-] ⇌ CC(=O)Oc1cc(S(C)(=O)=O)cnc1[N+](=O)[O-] + O,nitration of the aromatic ring with nitric acid,-1.028
CC(=O)Oc1cncc(S(C)(=O)=O)c1 + ClCl ⇌ CC(=O)Oc1cc(S(C)(=O)=O)cnc1Cl + Cl,chlorination of the aromatic ring,-1.268
CC(=O)Oc1cncc(S)c1 + C ⇌ CC + O=COc1cncc(S)c1,exchange of groups with methane,0.458
CC(=O)Oc1cncc(S)c1 + ClCl ⇌ O=C(CCl)Oc1cncc(S)c1 + Cl,chlorination of a saturated carbon,-0.964
CC(=O)Oc1cncc(S)c1 + ClCl ⇌ CC(=O)Oc1cncc(S)c1Cl + Cl,chlorination of the aromatic ring,-1.229
CC(=O)Oc1cncc(S)c1 + O ⇌ CC(=O)O + Oc1cncc(S)c1,hydrolysis of the C(=O)-O bond,-0.123
CC(=O)Oc1cncc([N+](=O)[O-])c1 + 3 [H][H] ⇌ CC(=O)Oc1cncc(N)c1 + 2 O,reduction of the nitro group with hydrogen,-4.871
CC(=O)Oc1cncc([N+](=O)[O-])c1 + O ⇌ CC(=O)O + O=[N+]([O-])c1cncc(O)c1,hydrolysis of the C(=O)-O bond,-0.113
CC(=O)Oc1cncc([N+](=O)[O-])c1 + ClCl ⇌ O=C(CCl)Oc1cncc([N+](=O)[O-])c1 + Cl,chlorination of a saturated carbon,-0.930
CC(=O)Oc1cncc([N+](=O)[O-])c1 + O[N+](=O)[O-] ⇌ CC(=O)Oc1cc([N+](=O)[O-])cnc1[N+](=O)[O-] + O,nitration of the aromatic ring with nitric acid,-1.014